A relaxed molecule, calculated positions (Å). Atoms in the order of the SMILES, hydrogens last

# CCCN(C=O)CN

Angles: C1–C2–C3 113°, C2–C3–N4 113°, C3–N4–C5 122°, C3–N4–C7 120°, C5–N4–C7 118°, N4–C5–O6 124°, N4–C7–N8 116°

20
CCCN(C=O)CN
C -0.842 -1.061 2.012
C -1.298 0.181 1.263
C -0.143 0.927 0.604
N 0.547 0.143 -0.402
C 1.794 -0.337 -0.202
O 2.424 -0.972 -1.029
C -0.074 -0.098 -1.705
N 0.495 0.628 -2.812
H -1.685 -1.571 2.474
H -0.134 -0.801 2.800
H -0.351 -1.765 1.342
H -2.034 -0.090 0.503
H -1.799 0.871 1.945
H -0.502 1.852 0.148
H 0.590 1.207 1.363
H 2.199 -0.095 0.792
H 0.009 -1.160 -1.923
H -1.127 0.158 -1.610
H 1.465 0.358 -2.920
H 0.466 1.625 -2.647